## Reaction enthalpies from bond strengths (computed, isolated molecules, 298.15 K, bond dissociation enthalpies in kcal/mol, ±0.5 kcal/mol)

CN(C)CC=NCc1ccccc1 + Br → Brc1ccccc1 + CN=CCN(C)C; broken C-C in CN(C)CC=NCc1ccccc1 90.6, Br-H in Br 87.2; formed C-Br in Brc1ccccc1 82.1, C-H in CN=CCN(C)C 88.9; ΔH 177.8 - 171.0 = 6.8 kcal/mol

CN(C)CN=CCBr + Cl → CN(C)CN=CC(Cl)Br + [H][H]; broken C-H in CN(C)CN=CCBr 88.8, Cl-H in Cl 103.0; formed C-Cl in CN(C)CN=CC(Cl)Br 69.3, H-H in [H][H] 104.1; ΔH 191.8 - 173.4 = 18.4 kcal/mol

CN(C)CN=CCC#N + O → N#CCO + C=NCN(C)C; broken C-C in CN(C)CN=CCC#N 81.4, O-H in O 118.6; formed C-O in N#CCO 83.3, C-H in C=NCN(C)C 96.4; ΔH 200.0 - 179.7 = 20.3 kcal/mol

CN(C)CN=CCC(C)(C)C + ClCl → Cl + CN(C)CN=CCC(C)(C)CCl; broken H-C in CN(C)CN=CCC(C)(C)C 102.0, Cl-Cl in ClCl 57.8; formed H-Cl in Cl 103.0, C-Cl in CN(C)CN=CCC(C)(C)CCl 85.3; ΔH 159.8 - 188.3 = -28.5 kcal/mol

CN(C)CN=CCC1CC1 + Br → CN(C)CBr + N=CCC1CC1; broken C-N in CN(C)CN=CCC1CC1 68.6, Br-H in Br 87.2; formed C-Br in CN(C)CBr 69.2, N-H in N=CCC1CC1 89.5; ΔH 155.8 - 158.7 = -2.9 kcal/mol

CN(C)CN=CCC=O + O → O=CO + CC=NCN(C)C; broken C-C in CN(C)CN=CCC=O 71.7, O-H in O 118.6; formed C-O in O=CO 109.2, C-H in CC=NCN(C)C 91.1; ΔH 190.3 - 200.3 = -10.0 kcal/mol